Computed positions (nm), relaxed molecules. Atoms in no particular order

20
C8H9ClO2
C 0.0905 0.0857 -0.0905
H -0.1578 -0.1431 -0.0740
O 0.1576 -0.1597 0.0915
H 0.1245 -0.0578 0.3180
H 0.0626 0.2963 -0.1265
H -0.2937 0.0597 -0.1196
H 0.0184 0.0265 0.2015
C -0.1862 0.0661 -0.1113
C -0.1093 -0.0472 -0.0865
H 0.2036 -0.1620 -0.1008
O 0.0387 -0.1780 0.1733
C -0.1227 0.1887 -0.1250
C 0.0337 -0.0651 0.2585
C 0.1113 -0.1598 -0.0428
H 0.0554 -0.2516 -0.0617
Cl -0.2173 0.3306 -0.1552
C 0.0291 -0.0387 -0.0757
H 0.1981 0.0934 -0.0817
C 0.0154 0.1998 -0.1150
H -0.0517 -0.0835 0.3235

Bonds of each atom but hydrogen, with their lengths:
C1: C17 0.1395, H18 0.1082, C19 0.1388
O3: O11 0.1455, C14 0.1421
C8: H6 0.1080, C9 0.1392, C12 0.1387
C9: H2 0.1082, C8 0.1392, C17 0.1391
O11: O3 0.1455, C13 0.1415
C12: C8 0.1387, Cl16 0.1732, C19 0.1389
C13: H4 0.1088, H7 0.1090, O11 0.1415, H20 0.1089
C14: O3 0.1421, H10 0.1090, H15 0.1091, C17 0.1500
Cl16: C12 0.1732
C17: C1 0.1395, C9 0.1391, C14 0.1500
C19: C1 0.1388, H5 0.1080, C12 0.1389

Aromatic bonds: C1:C17, C1:C19, C8:C9, C8:C12, C9:C17, C12:C19

SMILES: COOCc1ccc(Cl)cc1

Atoms in the order of the SMILES: C13, O11, O3, C14, C17, C9, C8, C12, Cl16, C19, C1


34
C17H16O
C 0.1124 -0.0489 0.2710
H -0.0477 0.1500 -0.3273
H -0.2664 -0.0475 0.0983
C 0.1848 0.3203 -0.0699
H -0.0922 0.0530 0.0367
C 0.0102 0.1599 -0.1201
C 0.0585 -0.2315 0.0689
C 0.1082 0.2933 -0.2965
H 0.2638 -0.2062 0.0124
C -0.1442 -0.0351 -0.1460
C -0.2255 -0.1452 -0.0916
C 0.0941 0.2237 -0.0283
H 0.0375 -0.3021 -0.0105
H 0.3121 -0.0430 0.1920
C -0.0149 -0.1032 0.2578
H 0.0888 0.1953 0.0761
C 0.1860 -0.1772 0.0815
H 0.1128 0.3210 -0.4008
H -0.1303 -0.0399 -0.2533
O -0.2560 -0.2386 -0.1640
C 0.0179 0.1965 -0.2550
C -0.0436 -0.1946 0.1562
H 0.1330 0.0215 0.3504
C -0.1840 -0.2446 0.1366
H 0.2624 0.4306 -0.2370
H -0.3726 -0.1814 0.0535
C 0.2131 -0.0854 0.1823
C 0.1921 0.3553 -0.2043
H -0.0933 -0.0744 0.3269
H -0.1834 -0.3412 0.0862
H 0.2494 0.3681 0.0023
C -0.0812 0.0567 -0.0710
C -0.2692 -0.1469 0.0536
H -0.2319 -0.2583 0.2336

Bonds of each atom but hydrogen, with their lengths:
C1: C15 0.1390, H23 0.1081, C27 0.1391
C4: C12 0.1389, C28 0.1391, H31 0.1080
C6: C12 0.1398, C21 0.1400, C32 0.1463
C7: H13 0.1083, C17 0.1392, C22 0.1393
C8: H18 0.1080, C21 0.1387, C28 0.1392
C10: C11 0.1473, H19 0.1083, C32 0.1342
C11: C10 0.1473, O20 0.1220, C33 0.1516
C12: C4 0.1389, C6 0.1398, H16 0.1083
C15: C1 0.1390, C22 0.1396, H29 0.1084
C17: C7 0.1392, H9 0.1080, C27 0.1390
O20: C11 0.1220
C21: H2 0.1081, C6 0.1400, C8 0.1387
C22: C7 0.1393, C15 0.1396, C24 0.1503
C24: C22 0.1503, H30 0.1090, C33 0.1539, H34 0.1090
C27: C1 0.1391, H14 0.1081, C17 0.1390
C28: C4 0.1391, C8 0.1392, H25 0.1081
C32: H5 0.1083, C6 0.1463, C10 0.1342
C33: H3 0.1090, C11 0.1516, C24 0.1539, H26 0.1090

Double bonds: C10=C32, C11=O20
Aromatic bonds: C1:C15, C1:C27, C4:C12, C4:C28, C6:C12, C6:C21, C7:C17, C7:C22, C8:C21, C8:C28, C15:C22, C17:C27

SMILES: O=C(/C=C/c1ccccc1)CCc1ccccc1

Atoms in the order of the SMILES: O20, C11, C10, C32, C6, C21, C8, C28, C4, C12, C33, C24, C22, C15, C1, C27, C17, C7


29
C12H11F3O3
H -0.0359 0.0022 -0.2927
H -0.2313 -0.0163 0.0224
H -0.1591 -0.0927 -0.2069
F 0.4397 -0.3314 0.0347
H 0.3560 -0.0510 -0.0164
O -0.0766 0.2098 -0.1628
C -0.2008 0.0833 -0.0064
C -0.0733 -0.0265 -0.1946
C -0.1161 0.1009 -0.1232
O -0.3210 0.1666 0.1744
F 0.4018 -0.1981 0.1989
O -0.2695 0.4130 0.1432
C 0.3429 -0.2844 0.1149
C 0.1089 -0.2794 0.0242
H -0.0871 -0.2646 -0.0611
H -0.1017 0.3462 0.0372
H -0.2492 0.3623 -0.0552
F 0.2992 -0.3873 0.1878
C 0.2332 -0.2190 0.0366
H -0.2005 0.4548 0.1946
C 0.2590 -0.0974 -0.0265
C 0.0099 -0.2175 -0.0514
H 0.1789 0.0582 -0.1501
C 0.1598 -0.0366 -0.1016
H 0.0894 -0.3736 0.0733
C -0.2095 0.3327 0.0417
H -0.3385 0.2545 0.2121
C 0.0341 -0.0963 -0.1151
C -0.2427 0.1875 0.0683

Bonds of each atom but hydrogen, with their lengths:
F4: C13 0.1342
O6: C9 0.1224
C7: H2 0.1081, C9 0.1453, C29 0.1349
C8: H1 0.1088, H3 0.1091, C9 0.1522, C28 0.1508
C9: O6 0.1224, C7 0.1453, C8 0.1522
O10: H27 0.0972, C29 0.1335
F11: C13 0.1341
O12: H20 0.0957, C26 0.1427
C13: F4 0.1342, F11 0.1341, F18 0.1335, C19 0.1498
C14: C19 0.1388, C22 0.1391, H25 0.1080
F18: C13 0.1335
C19: C13 0.1498, C14 0.1388, C21 0.1394
C21: H5 0.1080, C19 0.1394, C24 0.1385
C22: C14 0.1391, H15 0.1083, C28 0.1390
C24: C21 0.1385, H23 0.1082, C28 0.1398
C26: O12 0.1427, H16 0.1087, H17 0.1088, C29 0.1513
C28: C8 0.1508, C22 0.1390, C24 0.1398
C29: C7 0.1349, O10 0.1335, C26 0.1513

Double bonds: O6=C9, C7=C29
Aromatic bonds: C14:C19, C14:C22, C19:C21, C21:C24, C22:C28, C24:C28

SMILES: O=C(/C=C(/O)CO)Cc1ccc(C(F)(F)F)cc1

Atoms in the order of the SMILES: O6, C9, C7, C29, O10, C26, O12, C8, C28, C22, C14, C19, C13, F18, F11, F4, C21, C24


18
C4H9N3O2
H 0.2810 0.0161 0.1371
C -0.0272 -0.0296 -0.0165
N -0.3524 0.0768 -0.2036
H -0.1635 -0.1438 0.1034
H 0.2416 -0.0939 0.0037
H 0.0063 -0.1170 -0.0739
C 0.2147 0.0007 0.0518
C 0.0705 -0.0042 0.0975
N -0.3034 -0.0002 -0.1366
C -0.1663 -0.0583 0.0363
N -0.2601 -0.0952 -0.0704
H 0.0488 0.1155 -0.1193
O -0.0400 0.0824 -0.1020
H 0.0619 -0.0843 0.1713
H 0.3177 0.1082 -0.0762
H 0.0444 0.0898 0.1466
O 0.2285 0.1084 -0.0411
H -0.2025 0.0287 0.0918

Bonds of each atom but hydrogen, with their lengths:
C2: H6 0.1098, C8 0.1523, C10 0.1515, O13 0.1415
N3: N9 0.1132
C7: H1 0.1091, H5 0.1095, C8 0.1513, O17 0.1429
C8: C2 0.1523, C7 0.1513, H14 0.1093, H16 0.1092
N9: N3 0.1132, N11 0.1236
C10: C2 0.1515, H4 0.1087, N11 0.1468, H18 0.1094
N11: N9 0.1236, C10 0.1468
O13: C2 0.1415, H12 0.0963
O17: C7 0.1429, H15 0.0959

Double bonds: N3=N9, N9=N11

SMILES: [N-]=[N+]=NC[C@@H](O)CCO

Atoms in the order of the SMILES: N3, N9, N11, C10, C2, O13, C8, C7, O17


13
C4H6Cl2O
H -0.0472 0.0532 -0.1578
H -0.1499 -0.0146 0.1222
H 0.2718 -0.0205 0.0975
C 0.1812 0.0332 0.0748
H 0.0385 -0.1752 -0.0985
C 0.0911 -0.0139 -0.0118
O 0.1210 -0.1315 -0.0749
Cl 0.1637 0.1845 0.1557
H -0.0317 0.1583 -0.0170
C -0.0366 0.0543 -0.0492
C -0.1604 -0.0065 0.0145
H -0.2490 0.0513 -0.0097
Cl -0.1923 -0.1727 -0.0461

Bonds of each atom but hydrogen, with their lengths:
C4: H3 0.1077, C6 0.1336, Cl8 0.1725
C6: C4 0.1336, O7 0.1368, C10 0.1495
O7: H5 0.0963, C6 0.1368
Cl8: C4 0.1725
C10: H1 0.1091, C6 0.1495, H9 0.1090, C11 0.1519
C11: H2 0.1085, C10 0.1519, H12 0.1085, Cl13 0.1798
Cl13: C11 0.1798

Double bond: C4=C6

SMILES: O/C(=C/Cl)CCCl

Atoms in the order of the SMILES: O7, C6, C4, Cl8, C10, C11, Cl13


30
C16H12ClN
H -0.0807 -0.2018 0.1350
Cl -0.6222 0.1252 -0.1976
C 0.3423 -0.1138 0.1878
C -0.0506 0.0615 -0.0301
C -0.4284 0.0296 -0.0358
H 0.0075 0.1523 -0.0412
C -0.1920 0.0741 -0.0683
H 0.4449 0.1193 -0.0360
C 0.5660 -0.0185 0.1574
C 0.1567 -0.0406 0.0495
C -0.0528 -0.1827 0.0312
H -0.2740 -0.0431 0.0922
H -0.5084 -0.0165 0.0202
C -0.2251 0.1535 -0.1786
C -0.3568 0.1692 -0.2195
H -0.3815 0.2295 -0.3055
H 0.3809 -0.1755 0.2677
C 0.2444 0.0454 -0.0178
C 0.2087 -0.1211 0.1515
H 0.2080 0.1050 -0.1002
H 0.0157 -0.2617 0.0008
C -0.2960 0.0142 0.0033
C 0.0130 -0.0485 0.0147
N 0.6778 -0.0122 0.1872
H -0.1464 0.2027 -0.2341
C 0.3782 0.0532 0.0172
H -0.1428 -0.1898 -0.0292
H 0.1437 -0.1892 0.2046
C 0.4276 -0.0262 0.1208
C -0.4577 0.1063 -0.1477

Bonds of each atom but hydrogen, with their lengths:
Cl2: C30 0.1729
C3: H17 0.1081, C19 0.1386, C29 0.1394
C4: H6 0.1084, C7 0.1470, C23 0.1347
C5: H13 0.1080, C22 0.1389, C30 0.1388
C7: C4 0.1470, C14 0.1399, C22 0.1398
C9: N24 0.1159, C29 0.1434
C10: C18 0.1401, C19 0.1400, C23 0.1481
C11: H1 0.1092, H21 0.1089, C23 0.1504, H27 0.1086
C14: C7 0.1399, C15 0.1388, H25 0.1081
C15: C14 0.1388, H16 0.1079, C30 0.1389
C18: C10 0.1401, H20 0.1080, C26 0.1385
C19: C3 0.1386, C10 0.1400, H28 0.1081
C22: C5 0.1389, C7 0.1398, H12 0.1080
C23: C4 0.1347, C10 0.1481, C11 0.1504
N24: C9 0.1159
C26: H8 0.1079, C18 0.1385, C29 0.1396
C29: C3 0.1394, C9 0.1434, C26 0.1396
C30: Cl2 0.1729, C5 0.1388, C15 0.1389

Double bond: C4=C23
Triple bond: C9#N24
Aromatic bonds: C3:C19, C3:C29, C5:C22, C5:C30, C7:C14, C7:C22, C10:C18, C10:C19, C14:C15, C15:C30, C18:C26, C26:C29

SMILES: C/C(=C\c1ccc(Cl)cc1)c1ccc(C#N)cc1

Atoms in the order of the SMILES: C11, C23, C4, C7, C22, C5, C30, Cl2, C15, C14, C10, C19, C3, C29, C9, N24, C26, C18